Bonds broken and formed, calculated (isolated molecules, 298.15 K, bond dissociation enthalpies in kcal/mol, from a machine-learned potential, ±0.5 kcal/mol)

CC(C)(C)[N+](=O)[O-] + Cl -> CC(C)(C)Cl + O=[NH+][O-]: ΔH 9.4 kcal/mol
  broken: C-N in CC(C)(C)[N+](=O)[O-] 62.2, Cl-H in Cl 103.0
  formed: C-Cl in CC(C)(C)Cl 85.4, N-H in O=[NH+][O-] 70.4